**Acidities, computed (gas phase, 298.15 K, machine-learned potential, ±0.02 eV)**

COc1coc(CN)n1

ion formed,atom,deprotonation enthalpy (eV)
COc1coc(C[NH-])n1,N,16.831

COc1coc(N)n1

ion formed,atom,deprotonation enthalpy (eV)
COc1coc([NH-])n1,N,15.409